**Conformers, calculated (isolated molecules, atoms numbered as in the SMILES, hydrogens last, machine-learned potential, ±0.1 kcal/mol)**

**C[C@H]1C[C@](Br)(Oc2cccc3c2CC[C@@H](C(N)=O)C3)N1**

{"conformer": "1", "shape": "C3-C4-O6-C7 58°; C4-O6-C7-C8 2°; C14-C15-C16-N17 113°; C15-C16-N17-H35 -17°", "energy_above_the_lowest_kcal_per_mol": 0.00}
{"conformer": "2", "shape": "C3-C4-O6-C7 62°; C4-O6-C7-C8 7°; C14-C15-C16-N17 117°; C15-C16-N17-H35 -173°", "energy_above_the_lowest_kcal_per_mol": 0.83}
{"conformer": "3", "shape": "C3-C4-O6-C7 -156°; C4-O6-C7-C8 -11°; C14-C15-C16-N17 -111°; C15-C16-N17-H35 -2°", "energy_above_the_lowest_kcal_per_mol": 0.85}
{"conformer": "4", "shape": "C3-C4-O6-C7 -158°; C4-O6-C7-C8 -7°; C14-C15-C16-N17 -111°; C15-C16-N17-H35 179°", "energy_above_the_lowest_kcal_per_mol": 0.86}

**C[C@H]1C[C@@](Br)(Oc2cccc3c2CC[C@H](C(N)=O)C3)N1**

{"conformer": "1", "shape": "C3-C4-O6-C7 171°; C4-O6-C7-C8 -63°; C14-C15-C16-N17 103°; C15-C16-N17-H35 -174°", "energy_above_the_lowest_kcal_per_mol": 0.00}
{"conformer": "2", "shape": "C3-C4-O6-C7 146°; C4-O6-C7-C8 84°; C14-C15-C16-N17 108°; C15-C16-N17-H35 5°", "energy_above_the_lowest_kcal_per_mol": 0.46}
{"conformer": "3", "shape": "C3-C4-O6-C7 170°; C4-O6-C7-C8 -63°; C14-C15-C16-N17 -16°; C15-C16-N17-H35 -179°", "energy_above_the_lowest_kcal_per_mol": 0.77}
{"conformer": "4", "shape": "C3-C4-O6-C7 -57°; C4-O6-C7-C8 -4°; C14-C15-C16-N17 -15°; C15-C16-N17-H35 178°", "energy_above_the_lowest_kcal_per_mol": 1.20}

**C[C@H]1C[C@](Br)(S(=O)(=O)CP(C)C)C[C@H]1F**

{"conformer": "1", "shape": "C3-C4-S6-O7 65°; C4-S6-C9-P10 176°; S6-C9-P10-C11 51°", "energy_above_the_lowest_kcal_per_mol": 0.00}
{"conformer": "2", "shape": "C3-C4-S6-O7 -48°; C4-S6-C9-P10 174°; S6-C9-P10-C11 173°", "energy_above_the_lowest_kcal_per_mol": 0.45}
{"conformer": "3", "shape": "C3-C4-S6-O7 -74°; C4-S6-C9-P10 62°; S6-C9-P10-C11 81°", "energy_above_the_lowest_kcal_per_mol": 0.49}
{"conformer": "4", "shape": "C3-C4-S6-O7 -66°; C4-S6-C9-P10 167°; S6-C9-P10-C11 171°", "energy_above_the_lowest_kcal_per_mol": 0.54}
{"conformer": "5", "shape": "C3-C4-S6-O7 63°; C4-S6-C9-P10 168°; S6-C9-P10-C11 74°", "energy_above_the_lowest_kcal_per_mol": 0.80}

**C[C@H]1C[C@@H](Br)N[C@H](C#N)[C@H]1S(N)(=O)=O**

{"conformer": "1", "shape": "C7-C10-S11-N12 -81°; C10-S11-N12-H25 100°; C1 on C2 axial; Br5 on C4 axial; C8 on C7 equatorial; S11 on C10 equatorial", "energy_above_the_lowest_kcal_per_mol": 0.00}
{"conformer": "2", "shape": "C7-C10-S11-N12 81°; C10-S11-N12-H25 154°; C1 on C2 equatorial; Br5 on C4 equatorial; C8 on C7 axial; S11 on C10 axial", "energy_above_the_lowest_kcal_per_mol": 2.06}
{"conformer": "3", "shape": "C7-C10-S11-N12 39°; C10-S11-N12-H25 -117°; C1 on C2 axial; Br5 on C4 axial; C8 on C7 equatorial; S11 on C10 equatorial", "energy_above_the_lowest_kcal_per_mol": 2.38}
{"conformer": "4", "shape": "C7-C10-S11-N12 -152°; C10-S11-N12-H25 -120°; C1 on C2 equatorial; Br5 on C4 equatorial; C8 on C7 axial; S11 on C10 axial", "energy_above_the_lowest_kcal_per_mol": 3.19}
{"conformer": "5", "shape": "C7-C10-S11-N12 -60°; C10-S11-N12-H25 -110°; C1 on C2 equatorial; Br5 on C4 equatorial; C8 on C7 axial; S11 on C10 axial; hydrogen bond N6-H···O14 2.27 Å", "energy_above_the_lowest_kcal_per_mol": 3.32}

**C[C@H]1C[C@](C#N)(OC(F)(F)F)N1[Si](C)(C)C**

{"conformer": "1", "shape": "C3-C4-O7-C8 -69°; C4-O7-C8-F9 165°; C4-N12-Si13-C14 -147°", "energy_above_the_lowest_kcal_per_mol": 0.00}
{"conformer": "2", "shape": "C3-C4-O7-C8 84°; C4-O7-C8-F9 82°; C4-N12-Si13-C14 -84°", "energy_above_the_lowest_kcal_per_mol": 0.19}
{"conformer": "3", "shape": "C3-C4-O7-C8 53°; C4-O7-C8-F9 154°; C4-N12-Si13-C14 -80°", "energy_above_the_lowest_kcal_per_mol": 0.39}
{"conformer": "4", "shape": "C3-C4-O7-C8 -32°; C4-O7-C8-F9 -162°; C4-N12-Si13-C14 -151°", "energy_above_the_lowest_kcal_per_mol": 0.55}
{"conformer": "5", "shape": "C3-C4-O7-C8 -161°; C4-O7-C8-F9 -53°; C4-N12-Si13-C14 109°", "energy_above_the_lowest_kcal_per_mol": 1.65}

**C[C@H]1C[C@@](C#N)(OC(F)(F)F)N1[Si](C)(C)C**

{"conformer": "1", "shape": "C3-C4-O7-C8 71°; C4-O7-C8-F9 -168°; C4-N12-Si13-C14 31°", "energy_above_the_lowest_kcal_per_mol": 0.00}
{"conformer": "2", "shape": "C3-C4-O7-C8 -80°; C4-O7-C8-F9 159°; C4-N12-Si13-C14 -81°", "energy_above_the_lowest_kcal_per_mol": 0.38}
{"conformer": "3", "shape": "C3-C4-O7-C8 157°; C4-O7-C8-F9 167°; C4-N12-Si13-C14 173°", "energy_above_the_lowest_kcal_per_mol": 0.74}